Bond strengths, computed (gas phase, 298.15 K, machine-learned potential, ±0.6 kcal/mol):

NC(=S)Cc1ccc(C(F)(F)F)cc1:

{"bond": "C-C", "radicals_formed": "N[C]=S + [CH2]c1ccc(C(F)(F)F)cc1", "bond_dissociation_enthalpy_kcal_per_mol": 72.7}
{"bond": "C-H", "radicals_formed": "NC(=S)[CH]c1ccc(C(F)(F)F)cc1 + [H]", "bond_dissociation_enthalpy_kcal_per_mol": 84.7}
{"bond": "C-C", "radicals_formed": "[CH2]C(N)=S + FC(F)(F)c1cc[c]cc1", "bond_dissociation_enthalpy_kcal_per_mol": 93.7}
{"bond": "N-H", "radicals_formed": "[NH]C(=S)Cc1ccc(C(F)(F)F)cc1 + [H]", "bond_dissociation_enthalpy_kcal_per_mol": 95.5}
{"bond": "C-N", "radicals_formed": "[NH2] + FC(F)(F)c1ccc(C[C]=S)cc1", "bond_dissociation_enthalpy_kcal_per_mol": 99.7}
{"bond": "C-C", "radicals_formed": "NC(=S)Cc1cc[c]cc1 + F[C](F)F", "bond_dissociation_enthalpy_kcal_per_mol": 110.2}
{"bond": "C-H", "radicals_formed": "NC(=S)Cc1[c]cc(C(F)(F)F)cc1 + [H]", "bond_dissociation_enthalpy_kcal_per_mol": 113.2}
{"bond": "C-H", "radicals_formed": "NC(=S)Cc1c[c]c(C(F)(F)F)cc1 + [H]", "bond_dissociation_enthalpy_kcal_per_mol": 114.2}
{"bond": "C-F", "radicals_formed": "NC(=S)Cc1ccc([C](F)F)cc1 + [F]", "bond_dissociation_enthalpy_kcal_per_mol": 118.9}

NC(=S)Cc1ccc(N)cc1:

{"bond": "C-C", "radicals_formed": "N[C]=S + [CH2]c1ccc(N)cc1", "bond_dissociation_enthalpy_kcal_per_mol": 73.3}
{"bond": "C-H", "radicals_formed": "NC(=S)[CH]c1ccc(N)cc1 + [H]", "bond_dissociation_enthalpy_kcal_per_mol": 83.2}
{"bond": "N-H", "radicals_formed": "[NH]c1ccc(CC(N)=S)cc1 + [H]", "bond_dissociation_enthalpy_kcal_per_mol": 91.4}
{"bond": "C-C", "radicals_formed": "[CH2]C(N)=S + Nc1cc[c]cc1", "bond_dissociation_enthalpy_kcal_per_mol": 95.3}
{"bond": "N-H", "radicals_formed": "[NH]C(=S)Cc1ccc(N)cc1 + [H]", "bond_dissociation_enthalpy_kcal_per_mol": 96.0}
{"bond": "C-N", "radicals_formed": "[NH2] + Nc1ccc(C[C]=S)cc1", "bond_dissociation_enthalpy_kcal_per_mol": 100.3}
{"bond": "C-N", "radicals_formed": "NC(=S)Cc1cc[c]cc1 + [NH2]", "bond_dissociation_enthalpy_kcal_per_mol": 104.8}
{"bond": "C-H", "radicals_formed": "NC(=S)Cc1[c]cc(N)cc1 + [H]", "bond_dissociation_enthalpy_kcal_per_mol": 112.6}
{"bond": "C-H", "radicals_formed": "NC(=S)Cc1c[c]c(N)cc1 + [H]", "bond_dissociation_enthalpy_kcal_per_mol": 113.3}

NC(=S)Cc1ccc([N+](=O)[O-])cc1:

{"bond": "C-C", "radicals_formed": "N[C]=S + [CH2]c1ccc([N+](=O)[O-])cc1", "bond_dissociation_enthalpy_kcal_per_mol": 71.7}
{"bond": "C-N", "radicals_formed": "NC(=S)Cc1cc[c]cc1 + O=[N+][O-]", "bond_dissociation_enthalpy_kcal_per_mol": 73.0}
{"bond": "C-H", "radicals_formed": "NC(=S)[CH]c1ccc([N+](=O)[O-])cc1 + [H]", "bond_dissociation_enthalpy_kcal_per_mol": 84.3}
{"bond": "C-C", "radicals_formed": "[CH2]C(N)=S + O=[N+]([O-])c1cc[c]cc1", "bond_dissociation_enthalpy_kcal_per_mol": 93.7}
{"bond": "N-H", "radicals_formed": "[NH]C(=S)Cc1ccc([N+](=O)[O-])cc1 + [H]", "bond_dissociation_enthalpy_kcal_per_mol": 95.3}
{"bond": "C-N", "radicals_formed": "[NH2] + O=[N+]([O-])c1ccc(C[C]=S)cc1", "bond_dissociation_enthalpy_kcal_per_mol": 99.5}
{"bond": "C-H", "radicals_formed": "NC(=S)Cc1[c]cc([N+](=O)[O-])cc1 + [H]", "bond_dissociation_enthalpy_kcal_per_mol": 113.2}
{"bond": "C-H", "radicals_formed": "NC(=S)Cc1c[c]c([N+](=O)[O-])cc1 + [H]", "bond_dissociation_enthalpy_kcal_per_mol": 115.6}